## Geometry, computed (gas phase, Å, at the energy minimum)

### CC[C@@]1(OC)NCN(C(N)=O)[C@H]1C(C)(C)C, C11H23N3O2

39
C11H23N3O2
C -1.109 1.632 -2.716
H 1.186 -1.202 3.357
H 1.989 -0.457 -1.415
H -0.147 -1.694 -1.463
H -0.068 1.228 0.889
C -1.855 -0.994 -0.604
C 1.359 0.361 -1.763
H -3.798 -1.034 1.027
H -1.533 0.725 -3.146
O -0.771 1.445 -1.353
H 2.259 1.072 1.663
H 0.316 0.329 3.144
H 0.107 -2.553 0.760
H 2.849 0.021 0.372
H 1.183 0.175 -2.824
C 0.008 0.291 -1.067
H -4.221 0.264 2.023
H -2.100 -2.046 -0.445
H 3.060 1.663 -2.024
H -0.244 1.937 -3.311
N -1.421 -0.329 0.636
C 2.337 0.036 1.330
H 1.552 -2.136 -0.185
H 1.705 -2.633 1.490
H -2.730 -0.479 -1.000
N -0.740 -0.879 -1.523
H 2.967 -0.494 2.046
H -1.845 2.430 -2.735
H -0.495 -1.197 2.816
O -2.013 1.230 2.202
C 0.957 -0.624 1.293
C -0.066 0.217 0.483
C 0.456 -0.674 2.742
C 2.063 1.700 -1.588
H 2.163 1.971 -0.540
C 1.084 -2.065 0.797
N -3.634 -0.075 1.281
H 1.507 2.497 -2.076
C -2.319 0.340 1.430

Rotational constants (GHz): 0.639, 0.537, 0.385

### CC[C@@]1(OC[C@H](CCO)C(F)F)C[C@H](CCO)CN1C, C14H27F2NO3

47
C14H27F2NO3
C -1.058 -1.220 0.198
H 1.550 2.329 -2.528
H 2.792 1.345 -3.311
C 1.402 0.214 -2.113
H -0.521 3.318 2.897
H 2.017 1.622 2.923
C -0.901 -3.705 -0.421
C 2.206 1.470 -2.402
H 0.585 -4.938 0.508
C 0.217 -3.916 0.589
O 1.325 -3.052 0.393
H 2.900 1.699 -1.592
O 1.251 4.249 2.757
H -0.544 -1.338 1.157
F -3.453 -3.403 -1.557
H 0.732 -0.003 -2.947
C -2.738 -2.275 -1.295
H 1.581 2.619 0.689
C 0.508 3.121 3.198
H -1.785 2.497 -1.844
N -0.314 1.437 -0.840
H -1.523 -4.599 -0.450
H -1.762 -0.395 0.290
C 0.950 1.814 1.067
C 0.995 1.819 2.586
H 1.041 -2.338 -0.191
H -1.209 1.521 1.104
F -3.647 -1.303 -0.995
C -1.457 1.465 -1.720
H -2.443 -2.736 0.733
C 1.398 0.487 0.443
O -0.132 -0.979 -0.849
H -1.178 1.083 -2.700
C -1.808 -2.505 -0.127
H 2.061 -0.650 -2.013
C 0.564 0.305 -0.840
H -2.310 0.880 -1.357
H 1.209 -0.344 1.123
H -0.718 3.068 0.400
C -0.445 2.015 0.480
H -2.221 -1.980 -2.207
H 2.146 4.165 3.089
H 0.377 1.002 2.973
H 2.464 0.471 0.222
H -0.453 -3.600 -1.412
H -0.173 -3.789 1.606
H 0.522 3.053 4.289

Rotational constants (GHz): 0.454, 0.185, 0.181